## Reaction thermochemistry (computed, isolated molecules, 298.15 K, ±0.019 to 0.04 eV)

reaction                                                                                                reaction enthalpy (eV)  Gibbs energy of reaction (eV)
CC(C)(C)c1coc(CN)n1 + chlorine, ClCl = CC(C)(C)c1coc(C(N)Cl)n1 + hydrogen chloride, Cl                  -1.388                  -1.338
CC(C)(C)c1coc(CN)n1 + chlorine, ClCl = CC(C)(C)c1nc(CN)oc1Cl + hydrogen chloride, Cl                    -1.061                  -1.026
OC(F)CCCl = C=CC(O)F + hydrogen chloride, Cl                                                            0.743                   0.290
OC(F)CCCl + chlorine, ClCl = OC(F)C(Cl)CCl + hydrogen chloride, Cl                                      -1.213                  -1.173
CC(=O)CC(=O)CC(O)c1ccc(F)cc1 + chlorine, ClCl = CC(=O)CC(=O)CC(O)c1ccc(F)cc1Cl + hydrogen chloride, Cl  -1.228                  -1.199
CC(=O)CC(=O)CC(O)c1ccc(F)cc1 + chlorine, ClCl = O=C(CCl)CC(=O)CC(O)c1ccc(F)cc1 + hydrogen chloride, Cl  -1.034                  -0.995